Calculated tautomeric equilibria (isolated molecules, 298.15 K, ±0.5 kcal/mol)

tautomer A: tautomer B | ΔH (A to B) (kcal/mol) | ΔG (A to B) (kcal/mol)
- NC(=O)CC(=O)c1cccc(C2CC2)c1: N=C(O)CC(=O)c1cccc(C2CC2)c1 | 13.7 | 13.9
- NC(=O)CC(=O)c1cccc(C2CC2)c1: NC(=O)C=C(O)c1cccc(C2CC2)c1 | -0.2 | 0.3
- NC(=O)CC(=O)c1cccc(C2CC2)c1: NC(O)=CC(=O)c1cccc(C2CC2)c1 | 4.2 | 4.7
- NC(=O)CC(=O)c1cccc(C2CC2)c1: N=C(O)C=C(O)c1cccc(C2CC2)c1 | 13.9 | 14.9
- NC(=O)CCCCC(=O)O: NC(O)=CCCCC(=O)O | 20.0 | 20.5
- NC(=O)CCCCC(=O)O: NC(O)=CCCC=C(O)O | 47.8 | 47.4
- NC(=O)CCCCC(=O)O: N=C(O)CCCCC(=O)O | 12.4 | 11.6
- NC(=O)CCCCC(=O)O: NC(=O)CCCC=C(O)O | 19.1 | 19.4
- CC#CCC(OC)(OC)OC(C)=O: C=C(O)OC(CC#CC)(OC)OC | 23.0 | 24.1
- Cc1nc(C(F)(F)F)co1: C=C1NC(C(F)(F)F)=CO1 | 26.6 | 26.9